# Calculated proton affinities of C#Cc1cc(C(F)(F)F)cc(CO)n1 (isolated molecules, 298.15 K, machine-learned potential, ±0.6 kcal/mol)

ion formed: atom | proton affinity (kcal/mol)
C#Cc1cc(C(F)(F)F)cc(CO)[nH+]1: N | 220.6